Computed reaction enthalpies from bond strengths (isolated molecules, 298.15 K, bond dissociation enthalpies in kJ/mol, ±2 kJ/mol):

C#CCC1CCCC1=O + Br → C#CBr + CC1CCCC1=O
Broken: C-C in C#CCC1CCCC1=O 524.6, Br-H in Br 364.7
Formed: C-Br in C#CBr 398.6, C-H in CC1CCCC1=O 425.5
ΔH = 889.3 - 824.1 = 65.2 kJ/mol